Electron affinities of radicals, calculated (gas phase, 298.15 K, ±0.6 kcal/mol):

| radical | anion | electron affinity (kcal/mol) |
| --- | --- | --- |
| CS(=O)(=O)C1C[C](C2CC2)C(=O)O1 | CS(=O)(=O)C1C[C-](C2CC2)C(=O)O1 | 50.6 |
| CS(=O)(=O)[C]1CC(C2CC2)C(=O)O1 | CS(=O)(=O)[C-]1CC(C2CC2)C(=O)O1 | 51.0 |
| CS(=O)(=O)C1C[C](C(=O)O)OC1=O | CS(=O)(=O)C1C[C-](C(=O)O)OC1=O | 52.0 |
| [CH2]S(=O)(=O)C1CC(C2CC2)C(=O)O1 | [CH2-]S(=O)(=O)C1CC(C2CC2)C(=O)O1 | 62.3 |
| [CH2]S(=O)(=O)C1CC(C(=O)O)OC1=O | [CH2-]S(=O)(=O)C1CC(C(=O)O)OC1=O | 69.3 |
| CS(=O)(=O)[C]1CC(C(=O)O)OC1=O | CS(=O)(=O)[C-]1CC(C(=O)O)OC1=O | 81.0 |
| CS(=O)(=O)C1CC(C([O])=O)OC1=O | CS(=O)(=O)C1CC(C(=O)[O-])OC1=O | 103.5 |